## Reaction enthalpies from bond strengths (computed, gas phase, 298.15 K, bond dissociation enthalpies in kJ/mol, ±2 kJ/mol)

CS(=O)(=O)c1cscc1C=O + F → O=CF + CS(=O)(=O)c1ccsc1: ΔH -2.2 kJ/mol
  broken: C-C in CS(=O)(=O)c1cscc1C=O 422.0, F-H in F 570.3
  formed: C-F in O=CF 504.0, C-H in CS(=O)(=O)c1ccsc1 490.5

Fc1cc(Cc2ccccc2)[nH]n1 + N → NCc1ccccc1 + Fc1cc[nH]n1: ΔH 58.3 kJ/mol
  broken: C-C in Fc1cc(Cc2ccccc2)[nH]n1 415.6, N-H in N 448.6
  formed: C-N in NCc1ccccc1 305.6, C-H in Fc1cc[nH]n1 500.3